Conformers (computed, isolated molecules, atoms numbered as in the SMILES, hydrogens last, from a machine-learned potential, ±0.1 kcal/mol)

**C=Cc1c(SC(C)=O)cc(C(=O)OC(C)(C)C)c2ncsc12**

conformer  shape                                                                                             energy above the lowest (kcal/mol)
1          C1-C2-C3-C4 142°; C3-C4-S5-C6 -70°; C4-S5-C6-C7 178°; C9-C10-C11-O12 29°; C10-C11-O13-C14 -177°   0.00
2          C1-C2-C3-C4 -143°; C3-C4-S5-C6 71°; C4-S5-C6-C7 -177°; C9-C10-C11-O12 147°; C10-C11-O13-C14 176°  1.14
3          C1-C2-C3-C4 -56°; C3-C4-S5-C6 -61°; C4-S5-C6-C7 179°; C9-C10-C11-O12 26°; C10-C11-O13-C14 -177°   1.31
4          C1-C2-C3-C4 56°; C3-C4-S5-C6 61°; C4-S5-C6-C7 -178°; C9-C10-C11-O12 -146°; C10-C11-O13-C14 -177°  2.44

**CO[C@@]12OC[C@H](Br)[C@]1(OC(F)(F)F)S2**

conformer  shape                                                     energy above the lowest (kcal/mol)
1          C1-O2-C3-O4 68°; C6-C8-O9-C10 -113°; C8-O9-C10-F11 41°    0.00
2          C1-O2-C3-O4 67°; C6-C8-O9-C10 52°; C8-O9-C10-F11 -81°     0.42
3          C1-O2-C3-O4 68°; C6-C8-O9-C10 86°; C8-O9-C10-F11 -24°     1.32
4          C1-O2-C3-O4 -59°; C6-C8-O9-C10 -73°; C8-O9-C10-F11 -165°  1.42

**CC(=O)C[C@@H](F)CF**

conformer  shape                                                  energy above the lowest (kcal/mol)
1          C1-C2-C4-C5 174°; C2-C4-C5-F6 170°; C4-C5-C7-F8 -47°   0.00
2          C1-C2-C4-C5 -175°; C2-C4-C5-F6 164°; C4-C5-C7-F8 174°  1.33
3          C1-C2-C4-C5 -157°; C2-C4-C5-F6 73°; C4-C5-C7-F8 65°    1.51
4          C1-C2-C4-C5 102°; C2-C4-C5-F6 -62°; C4-C5-C7-F8 170°   1.82
5          C1-C2-C4-C5 133°; C2-C4-C5-F6 161°; C4-C5-C7-F8 52°    2.22